Geometry, calculated (gas phase, Å, at the energy minimum):

24
C9H13NO
H -3.7953 -1.5349 -0.5987
H 1.5572 1.7325 1.9938
H -0.8620 1.1248 1.9567
H -2.8659 -0.4723 -1.6937
C 2.6636 -0.4152 0.8247
H 2.8986 1.4216 -0.0951
C 2.0766 0.7445 0.1412
C -2.8023 -1.2202 -0.9039
H 2.1056 -0.2381 -1.7867
H 0.1404 -0.3022 1.8902
C 1.0721 1.4547 1.0586
C -0.1514 0.5887 1.3300
H -1.1774 1.0469 -0.5052
H 0.4827 -1.5011 -0.4045
H -0.3008 -0.8343 -1.8298
N 3.1022 -1.3439 1.3569
H -2.2701 -2.0813 -1.3098
O -2.4242 -0.9412 1.4237
C -0.8230 0.1569 0.0331
H 0.7716 2.3798 0.5602
C 0.1705 -0.5685 -0.8836
C -2.0552 -0.6926 0.2975
C 1.3947 0.2973 -1.1580
H 1.0919 1.1979 -1.6976

Structure: CC(=O)[C@H]1CC[C@@H](C#N)CC1

24
C9H13NO
C 0.3221 1.0594 1.6234
H 0.0822 1.3561 2.6438
O -2.7945 -0.7978 -0.6606
H 0.9320 -0.9206 2.1924
H 2.4028 -1.3532 0.2516
C -0.6183 0.1708 -0.5360
H -1.4188 -0.1997 1.4117
H 2.1648 0.2934 -0.3125
H -0.1961 1.0068 -1.1045
H 0.7683 1.9279 1.1323
C -1.8551 -0.2002 -2.7637
C 1.3527 -0.0742 1.6422
C -0.9360 0.6242 0.8836
H 0.6733 -1.2690 -1.5296
H -0.9080 -0.5418 -3.1801
C -1.8579 -0.3196 -1.2620
C 2.5676 0.3405 2.3470
H -1.6560 1.4426 0.8603
H -1.9629 0.8518 -3.0324
N 3.5302 0.6860 2.8872
H -0.0207 -1.8249 -0.0135
H -2.6793 -0.7667 -3.1851
C 1.6864 -0.5327 0.2190
C 0.4212 -0.9591 -0.5145

Structure: CC(=O)[C@H]1CC[C@H](C#N)CC1

25
C11H11BrO2
C 1.8175 -0.9591 -1.2675
C 2.0212 -2.0192 -2.1416
H 2.9737 -2.5298 -2.1559
H -2.2877 0.9762 2.5803
H 0.7683 -0.3933 1.4823
C 1.0025 -2.4210 -3.0006
H 1.2650 1.4126 -0.1104
O -1.2427 -0.5125 1.0281
C -0.0535 0.2402 1.1217
C 0.3594 0.8178 -0.2418
H -1.0103 -2.0566 -3.6496
H -1.3639 -0.1670 -2.0996
C -0.2162 -1.7541 -2.9819
H 2.6152 -0.6477 -0.6046
H -0.4356 1.4814 -0.5838
H 1.1603 -3.2446 -3.6820
C -1.4081 1.5781 2.7377
O -0.6248 3.4644 3.9861
H -1.1163 -1.1745 0.3423
H 0.6011 1.9718 2.3107
C 0.5971 -0.2812 -1.2391
Br -3.2690 2.8692 4.4813
C -1.4828 2.7034 3.6833
C -0.4164 -0.6906 -2.1057
C -0.2538 1.3362 2.1102

Structure: O=C(Br)/C=C/[C@@H](O)Cc1ccccc1